**Reaction enthalpies from bond strengths (calculated, isolated molecules, 298.15 K, bond dissociation enthalpies in kcal/mol, ±0.7 kcal/mol)**

CC(=O)NC(NC(=O)c1ccccc1)C(C)(C)C + [H][H] -> O=Cc1ccccc1 + CC(=O)NC(N)C(C)(C)C; broken C-N in CC(=O)NC(NC(=O)c1ccccc1)C(C)(C)C 96.4, H-H in [H][H] 104.1; formed C-H in O=Cc1ccccc1 90.9, N-H in CC(=O)NC(N)C(C)(C)C 100.6; ΔH 200.5 - 191.5 = 9.0 kcal/mol

CC(=O)NC(NC(=O)c1ccccc1)C(F)(F)F + N -> CC(=O)NN + O=C(NCC(F)(F)F)c1ccccc1; broken N-C in CC(=O)NC(NC(=O)c1ccccc1)C(F)(F)F 90.1, N-H in N 107.2; formed N-N in CC(=O)NN 76.7, C-H in O=C(NCC(F)(F)F)c1ccccc1 94.3; ΔH 197.3 - 171.0 = 26.3 kcal/mol

CC(=O)NC(NC(=O)c1ccccc1)C(N)=O + ClCl -> CC(=O)NC(NC(=O)c1ccccc1Cl)C(N)=O + Cl; broken C-H in CC(=O)NC(NC(=O)c1ccccc1)C(N)=O 111.5, Cl-Cl in ClCl 57.8; formed C-Cl in CC(=O)NC(NC(=O)c1ccccc1Cl)C(N)=O 92.4, H-Cl in Cl 103.0; ΔH 169.3 - 195.4 = -26.1 kcal/mol